# Calculated geometry (gas phase, Å, at the energy minimum)

## C#Cc1cccc(/C=C/[N+](=O)[O-])c1, C10H7NO2

20
C#Cc1cccc(/C=C/[N+](=O)[O-])c1
C -0.61 -0.28 0.06
O -2.60 -1.60 -3.37
H 1.23 0.42 -0.82
C 0.51 0.55 2.49
C -0.75 -0.62 -2.40
C -1.31 -0.43 1.26
C 2.53 1.29 1.31
H -2.30 -0.88 1.25
C -0.75 -0.02 2.47
C 0.66 0.29 0.09
H 0.20 -0.20 -2.69
H 4.60 2.23 1.36
H 0.96 0.87 3.42
C -1.25 -0.73 -1.17
N -1.50 -1.10 -3.54
H -1.30 -0.15 3.39
C 3.63 1.79 1.33
C 1.23 0.70 1.29
H -2.23 -1.18 -1.09
O -0.96 -0.95 -4.63

Rotational constants (GHz): 1.642, 0.372, 0.303

## CC(C)c1cccc(C(=O)CS(C)(=O)=O)c1, C12H16O3S

32
CC(C)c1cccc(C(=O)CS(C)(=O)=O)c1
S -0.20 -2.18 -2.30
O -0.39 -2.37 -0.90
H 1.12 -0.29 -2.14
C 0.27 1.11 1.53
C -0.53 2.21 1.85
C -1.45 2.73 0.93
C -1.74 -2.45 -3.12
H -1.95 -3.51 -2.96
C 1.22 0.52 2.54
C 0.13 -0.44 -2.58
C -0.77 1.07 -0.67
H 2.76 -0.12 1.15
H -0.45 2.65 2.83
O 0.82 -2.91 -3.00
C 0.15 0.56 0.25
H 1.18 1.14 3.43
H -1.63 -2.24 -4.17
H 0.80 -1.56 2.04
H 2.98 1.53 1.75
H -2.50 -1.83 -2.67
H 0.19 -0.30 -3.65
C -1.57 2.16 -0.32
C 2.66 0.52 2.03
C -0.94 0.47 -2.01
H -2.06 3.58 1.21
C 0.79 -0.90 2.92
H -0.23 -0.90 3.31
O -1.92 0.70 -2.70
H 0.74 -0.31 -0.00
H -2.29 2.53 -1.04
H 3.34 0.14 2.79
H 1.46 -1.31 3.67

Rotational constants (GHz): 0.708, 0.326, 0.249

## C=C[C@H](C[C@H](C=C)c1cccs1)c1ccncc1, C16H17NS

35
C=C[C@H](C[C@H](C=C)c1cccs1)c1ccncc1
C 0.25 -0.68 -0.73
H -0.16 3.31 -1.14
H -0.43 0.94 -1.96
H 2.36 -0.18 -2.60
H -0.09 0.56 -4.29
H -0.19 0.44 1.04
C -1.25 -3.88 1.85
H 0.07 -2.62 4.52
H -1.65 -4.83 1.53
H -0.21 -1.45 -1.35
C 0.74 2.94 -0.67
H -2.60 -0.68 -0.50
H 1.53 -0.10 -4.88
H -1.61 -2.93 -0.04
C -0.64 -0.38 0.48
C 0.52 0.55 -1.61
C -1.22 -2.81 0.97
C -0.23 -1.52 2.70
S 2.64 1.40 0.05
C 0.91 0.21 -4.06
C -2.53 1.25 0.31
H -1.96 1.99 0.85
C -0.30 -2.66 3.50
H 3.47 3.35 1.25
N -0.79 -3.83 3.10
C 1.35 0.16 -2.80
C 1.60 3.73 0.15
H 0.18 -0.60 3.09
H 1.43 4.77 0.39
C 1.17 1.66 -0.82
C -0.70 -1.59 1.39
C -2.01 0.05 0.05
C 2.67 3.02 0.62
H -3.52 1.52 -0.02
H 1.20 -1.09 -0.38

Rotational constants (GHz): 0.577, 0.233, 0.212

## O[C@@H](c1cncs1)[C@@H]1CCCSCC1, C10H15NOS2

29
O[C@@H](c1cncs1)[C@@H]1CCCSCC1
C 1.96 -1.06 -0.03
H 3.83 -1.29 1.01
C 2.76 -1.34 1.24
H -3.35 -1.47 -0.59
H -0.17 0.96 2.32
H 0.47 1.10 -0.65
C 0.01 0.59 0.21
C 1.89 1.29 1.85
H -2.77 2.17 -0.15
H 2.14 -1.90 -0.70
H 0.13 2.39 1.35
O -1.84 2.08 0.06
H 0.14 -1.37 1.10
H 2.09 2.05 2.61
S 2.41 -0.25 2.65
C -1.50 0.70 0.02
H 2.54 1.51 1.01
C -1.99 0.08 -1.25
C 0.45 -0.87 0.18
C -2.46 -0.60 -3.52
C 0.41 1.35 1.48
N -3.14 -1.34 -2.70
H 2.36 -0.18 -0.53
H -0.07 -1.37 -0.64
H -1.99 0.17 0.85
H 2.54 -2.34 1.61
H -2.51 -0.71 -4.60
C -2.87 -0.95 -1.41
S -1.47 0.61 -2.80

Rotational constants (GHz): 1.177, 0.286, 0.258

## OC[C@@H](Cl)c1ccccc1, C8H9ClO

19
OC[C@@H](Cl)c1ccccc1
H 0.00 -2.43 -0.40
C 1.29 -0.79 0.02
C -1.95 1.94 0.64
H -1.97 1.20 2.65
C 0.86 -1.95 -0.87
C -0.27 1.00 -0.81
C -0.43 0.28 1.48
C -1.34 1.87 -0.61
C -1.50 1.15 1.68
H -0.07 -0.34 2.30
H -1.68 2.49 -1.42
H 2.64 -2.51 -1.36
H 0.55 -1.55 -1.84
C 0.19 0.20 0.24
H -2.78 2.62 0.80
Cl 2.74 -0.02 -0.73
H 1.65 -1.18 0.98
O 1.85 -2.94 -1.00
H 0.22 0.96 -1.77

Rotational constants (GHz): 2.266, 0.664, 0.614

## C#C[C@@H]1CCC[C@@H](S(C)(=O)=O)N1, C8H13NO2S

25
C#C[C@@H]1CCC[C@@H](S(C)(=O)=O)N1
H 0.30 -0.05 -1.55
H -0.53 -2.14 -0.63
C -0.34 -0.01 -0.66
O -2.25 -0.75 -2.27
C 1.45 -0.35 1.57
H -0.09 1.95 -0.27
H 2.46 -0.45 1.97
C -0.29 -1.34 0.07
O -1.89 1.68 -1.87
N -0.01 1.08 0.24
H -2.70 0.95 0.76
H 1.47 1.80 1.48
H 1.12 -2.46 1.26
H 3.93 1.19 -1.89
C 3.21 1.12 -1.12
H -3.20 -0.73 0.32
H 1.84 -1.63 -0.11
H -1.03 -1.35 0.87
C 1.10 -1.54 0.68
H 0.75 -0.29 2.41
H -4.01 0.67 -0.43
C -3.08 0.29 -0.03
C 2.38 1.05 -0.24
S -1.94 0.33 -1.38
C 1.34 0.96 0.80

Rotational constants (GHz): 1.451, 0.581, 0.516